Bond dissociation enthalpies, computed (gas phase, 298.15 K, some bonds left out, machine-learned potential, ±2 kJ/mol):

CSc1cncc(Br)c1:

bond: radicals formed; bond dissociation enthalpy (kJ/mol)
C-S: methyl radical ([CH3]) + [S]c1cncc(Br)c1; 285.8
C-Br: CSc1c[c]cnc1 + bromine atom ([Br]); 341.1
C-S: C[S] + Brc1c[c]cnc1; 361.1
C-H: [CH2]Sc1cncc(Br)c1 + hydrogen atom ([H]); 395.8
C-H: CSc1[c]ncc(Br)c1 + hydrogen atom ([H]); 447.3
C-H: CSc1cn[c]c(Br)c1 + hydrogen atom ([H]); 456.2
C-H: CSc1[c]c(Br)cnc1 + hydrogen atom ([H]); 472.1

C=C(N)COC=CN:

C-O: [CH2]C(=C)N + NC=C[O]; 158.8
N-H: C=C(N)COC=C[NH] + hydrogen atom ([H]); 356.3
C-H: C=C(N)[CH]OC=CN + hydrogen atom ([H]); 358.9
N-H: C=C([NH])COC=CN + hydrogen atom ([H]); 378.3
C-C: C=[C]N + [CH2]OC=CN; 406.4
C-O: C=C(N)C[O] + [CH]=CN; 416.9
C-N: [CH]=COCC(=C)N + amino radical ([NH2]); 425.6
C-N: C=[C]COC=CN + amino radical ([NH2]); 439.5
C-H: C=C(N)COC=[C]N + hydrogen atom ([H]); 447.0
C-H: C=C(N)CO[C]=CN + hydrogen atom ([H]); 466.2
C-H: [CH]=C(N)COC=CN + hydrogen atom ([H]); 478.4

COCCCC(=O)OC:

C-O: methyl radical ([CH3]) + COC(=O)CCC[O]; 349.1
C-O: methoxy radical (C[O]) + [CH2]CCC(=O)OC; 363.7
C-C: [CH2]OC + [CH2]CC(=O)OC; 365.9
C-C: [CH2]COC + [CH2]C(=O)OC; 366.1
C-O: COCCCC([O])=O + methyl radical ([CH3]); 366.2
C-H: COCC[CH]C(=O)OC + hydrogen atom ([H]); 395.7
C-C: [CH2]CCOC + CO[C]=O; 396.3
C-H: CO[CH]CCC(=O)OC + hydrogen atom ([H]); 399.3
C-H: [CH2]OCCCC(=O)OC + hydrogen atom ([H]); 402.1
C-H: [CH2]OC(=O)CCCOC + hydrogen atom ([H]); 415.2
C-O: COCCC[C]=O + methoxy radical (C[O]); 419.8
C-H: COC[CH]CC(=O)OC + hydrogen atom ([H]); 421.7

OB(O)C1(Cl)COCC(OC(F)(F)F)C1:

C-Cl: OB(O)[C]1COCC(OC(F)(F)F)C1 + chlorine atom ([Cl]); 333.3
C-H: OB(O)C1(Cl)CO[CH]C(OC(F)(F)F)C1 + hydrogen atom ([H]); 408.7
C-O: OB(O)C1(Cl)C[CH]COC1 + [O]C(F)(F)F; 414.9
C-H: OB(O)C1(Cl)[CH]OCC(OC(F)(F)F)C1 + hydrogen atom ([H]); 418.1
C-H: OB(O)C1(Cl)[CH]C(OC(F)(F)F)COC1 + hydrogen atom ([H]); 418.5
C-B: O[B]O + FC(F)(F)OC1COC[C](Cl)C1; 422.7
C-H: OB(O)C1(Cl)COC[C](OC(F)(F)F)C1 + hydrogen atom ([H]); 422.8
C-O: [O]C1COCC(Cl)(B(O)O)C1 + F[C](F)F; 440.4
O-H: [O]B(O)C1(Cl)COCC(OC(F)(F)F)C1 + hydrogen atom ([H]); 489.1
C-F: OB(O)C1(Cl)COCC(O[C](F)F)C1 + fluorine atom ([F]); 536.3
B-O: hydroxyl radical ([OH]) + O[B]C1(Cl)COCC(OC(F)(F)F)C1; 635.1

O=NOCC(=O)CBr:

N-O: [N]=O + [O]CC(=O)CBr; 170.4
C-O: [O]N=O + [CH2]C(=O)CBr; 215.0
C-Br: [CH2]C(=O)CON=O + bromine atom ([Br]); 259.7
C-C: [CH2]ON=O + O=[C]CBr; 330.1
C-C: O=[C]CON=O + [CH2]Br; 344.0
C-H: O=NOCC(=O)[CH]Br + hydrogen atom ([H]); 385.1

O=C(O)CC(Br)CO:

C-Br: O=C(O)C[CH]CO + bromine atom ([Br]); 293.5
C-C: [CH2]C(=O)O + OC[CH]Br; 361.1
C-C: O=C(O)C[CH]Br + [CH2]O; 366.9
C-C: O=[C]O + [CH2]C(Br)CO; 374.9
C-H: O=C(O)CC(Br)[CH]O + hydrogen atom ([H]); 389.2
C-H: O=C(O)[CH]C(Br)CO + hydrogen atom ([H]); 390.4
C-O: [CH2]C(Br)CC(=O)O + hydroxyl radical ([OH]); 391.2
C-H: O=C(O)C[C](Br)CO + hydrogen atom ([H]); 409.0
O-H: [O]CC(Br)CC(=O)O + hydrogen atom ([H]); 445.4
C-O: O=[C]CC(Br)CO + hydroxyl radical ([OH]); 456.4
O-H: [O]C(=O)CC(Br)CO + hydrogen atom ([H]); 462.3

CC(=O)c1cccc2cc[nH]c12:

C-C: methyl radical ([CH3]) + O=[C]c1cccc2cc[nH]c12; 361.9
C-H: [CH2]C(=O)c1cccc2cc[nH]c12 + hydrogen atom ([H]); 404.3
N-H: CC(=O)c1cccc2c1[N]C=C2 + hydrogen atom ([H]); 412.4
C-C: acetyl radical (C[C]=O) + [c]1cccc2cc[nH]c12; 436.6
C-H: CC(=O)c1[c]ccc2cc[nH]c12 + hydrogen atom ([H]); 470.0
C-H: CC(=O)c1cc[c]c2cc[nH]c12 + hydrogen atom ([H]); 472.4
C-H: CC(=O)c1c[c]cc2cc[nH]c12 + hydrogen atom ([H]); 474.0
C-H: CC(=O)c1cccc2c[c][nH]c12 + hydrogen atom ([H]); 498.9
C-H: CC(=O)c1cccc2[c]c[nH]c12 + hydrogen atom ([H]); 502.4

O=C(O)C1CSCC(C#Cc2ncn[nH]2)C1:

C-H: O=C(O)C1CSC[C](C#Cc2ncn[nH]2)C1 + hydrogen atom ([H]); 357.8
C-H: O=C(O)[C]1CSCC(C#Cc2ncn[nH]2)C1 + hydrogen atom ([H]); 377.6
C-C: O=[C]O + C(#CC1C[CH]CSC1)c1ncn[nH]1; 378.2
C-H: O=C(O)C1CS[CH]C(C#Cc2ncn[nH]2)C1 + hydrogen atom ([H]); 397.7
C-H: O=C(O)C1[CH]SCC(C#Cc2ncn[nH]2)C1 + hydrogen atom ([H]); 399.1
C-H: O=C(O)C1[CH]C(C#Cc2ncn[nH]2)CSC1 + hydrogen atom ([H]); 423.8
N-H: O=C(O)C1CSCC(C#CC2=NC=N[N]2)C1 + hydrogen atom ([H]); 435.0
C-O: O=[C]C1CSCC(C#Cc2ncn[nH]2)C1 + hydroxyl radical ([OH]); 459.4
O-H: [O]C(=O)C1CSCC(C#Cc2ncn[nH]2)C1 + hydrogen atom ([H]); 461.9
C-H: O=C(O)C1CSCC(C#Cc2n[c]n[nH]2)C1 + hydrogen atom ([H]); 496.9
C-C: O=C(O)C1C[CH]CSC1 + [C]#Cc1ncn[nH]1; 516.7
C-C: [C]#CC1CSCC(C(=O)O)C1 + [c]1ncn[nH]1; 605.2